Acidities of O=C(O)c1ccc(S)[nH]1, calculated (isolated molecules, 298.15 K, ±2 kJ/mol):

ion formed,atom,deprotonation enthalpy (kJ/mol)
O=C(O)c1ccc([S-])[nH]1,S,1373
O=C([O-])c1ccc(S)[nH]1,O,1405